Bonds broken and formed, calculated (isolated molecules, 298.15 K, bond dissociation enthalpies in kcal/mol, ±0.5 kcal/mol):

N#CC1=CCCS1(=O)=O + CCl -> C + N#CC1=CC(Cl)CS1(=O)=O
Broken: H-C in N#CC1=CCCS1(=O)=O 83.0, C-Cl in CCl 83.6
Formed: H-C in C 104.7, C-Cl in N#CC1=CC(Cl)CS1(=O)=O 63.4
ΔH = 166.6 - 168.1 = -1.5 kcal/mol